Electron affinities of radicals (computed, isolated molecules, 298.15 K, ±0.6 kcal/mol)

radical: anion, electron affinity (kcal/mol)
[C]#Cc1cc(Cl)[nH]n1: [C-]#Cc1cc(Cl)[nH]n1, 75.4
C#CC1=N[N]C(Cl)=C1: C#Cc1cc(Cl)[n-]n1, 78.9
[CH2]C(=O)Nc1cc(NC(C)=O)[nH]n1: [CH2-]C(=O)Nc1cc(NC(C)=O)[nH]n1, 41.6
CC(=O)[N]c1cc(NC(C)=O)[nH]n1: CC(=O)[N-]c1cc(NC(C)=O)[nH]n1, 60.2
CC(=O)[N]c1cc(NC(C)=O)n[nH]1: CC(=O)[N-]c1cc(NC(C)=O)n[nH]1, 69.7
[CH2]C(=O)Nc1cc(NC(C)=O)n[nH]1: [CH2-]C(=O)Nc1cc(NC(C)=O)n[nH]1, 54.2
CC(=O)NC1=CC(NC(C)=O)=N[N]1: CC(=O)Nc1cc(NC(C)=O)[n-]n1, 65.4